Enthalpies of isomers (computed, gas phase, 298.15 K):

**C17H28N2 (±0.3 kcal/mol)**

| isomer | relative enthalpy (kcal/mol) |
| --- | --- |
| C(#CC1C[C@H]2CCCCCC[C@@H]2C1)C1CNCNC1 | 3.1 |
| C(#C[C@H]1C[C@@H]2CCCCCC[C@@H]2C1)C1CNCNC1 | 1.5 |
| C(#C[C@@H]1C[C@@H]2CCCCCC[C@@H]2C1)C1CNCNC1 | 0.0 |

**C6H8O3S (±0.2 kcal/mol)**

| isomer | relative enthalpy (kcal/mol) |
| --- | --- |
| C=C/C=C(\C=O)S(C)(=O)=O | 0.0 |
| C=C/C=C(/C=O)S(C)(=O)=O | 0.4 |

**C6H11ClOS (±0.19 kcal/mol)**

| isomer | relative enthalpy (kcal/mol) |
| --- | --- |
| C[S@](=O)[C@@H](Cl)CC1CC1 | 0.7 |
| C[S@](=O)[C@H](Cl)CC1CC1 | 0.0 |

**C14H19N5O2S (±0.9 kcal/mol)**

| isomer | relative enthalpy (kcal/mol) |
| --- | --- |
| CC(C)(C)c1cccc(SCNCn2cnc([N+](=O)[O-])n2)c1 | 66.9 |
| O=C(O[C@]12CCCN[C@H]1CCc1ncnnc12)N1CCSC1 | 5.8 |
| OC[C@H]1C[C@@]2(/C=N/O)CCCC[C@]2(/N=N/c2ccncn2)S1 | 58.0 |
| CS(=O)(=O)[C@H]1CNc2c(ncn2CCCc2ncccn2)C1 | 0.0 |
| O=C[C@H](Cc1nc(NCN2CCCCC2)co1)c1ncsn1 | 15.4 |

**C5H12ClN3 (±0.4 kcal/mol)**

| isomer | relative enthalpy (kcal/mol) |
| --- | --- |
| NCN1CCN(Cl)CC1 | 24.8 |
| CN[C@H]1NC[C@H](N)[C@@H]1Cl | 0.0 |

**C11H17N3O3S (±0.3 kcal/mol)**

| isomer | relative enthalpy (kcal/mol) |
| --- | --- |
| ON[C@H]1C[C@H]2CCC[C@]2(NO)[C@H]1Oc1cnsc1 | 14.2 |
| ON[C@H]1C[C@@H]2CCC[C@]2(NO)[C@H]1Oc1cnsc1 | 1.9 |
| ON[C@H]1C[C@H]2CCC[C@]2(NO)[C@@H]1Oc1cnsc1 | 10.4 |
| ON[C@H]1C[C@@H]2CCC[C@]2(NO)[C@@H]1Oc1cnsc1 | 0.0 |